**Computed enthalpies of isomers (isolated molecules, 298.15 K, machine-learned potential, ±0.011 eV)**

C6H9NO3S

isomer,relative enthalpy (eV)
CS(=O)(=O)/C=C\OCCC#N,0.152
CS(=O)(=O)/C=C/OCCC#N,0.000

C15H16BrNOS

isomer,relative enthalpy (eV)
S[C@H]1CCO[C@@H]2CCN[C@@]12C#Cc1ccccc1Br,0.193
S[C@H]1CCO[C@@H]2CCN[C@]12C#Cc1ccccc1Br,0.124
S[C@H]1CCO[C@H]2CCN[C@]12C#Cc1ccccc1Br,0.078
S[C@H]1CCO[C@H]2CCN[C@@]12C#Cc1ccccc1Br,0.000

C10H16O2

isomer,relative enthalpy (eV)
CO[C@H]1CCC(=O)[C@H](C2CC2)C1,0.035
CO[C@H]1CCC(=O)[C@@H](C2CC2)C1,0.000

C4H5NO4

isomer,relative enthalpy (eV)
O=C(/C=C/CO)[N+](=O)[O-],1.324
O=C1CC[C@H]([N+](=O)[O-])O1,0.000